## Conformers (computed, isolated molecules, atoms numbered as in the SMILES, hydrogens last, ±0.1 kcal/mol)

### NC[C@@H]1N[C@@H]([N+](=O)[O-])CC[C@@]1(CCO)C(N)=O

conformer: shape, ΔE (kcal/mol)
- 1: H18-N1-C2-C3 -70°; N1-C2-C3-N4 -58°; N4-C5-N6-O7 171°; C10-C11-C12-C13 43°; C11-C12-C13-O14 50°; C2 on C3 equatorial; N6 on C5 axial; C12 on C11 axial; C15 on C11 equatorial; hydrogen bond O14-H···O17 1.98 Å, 0.00
- 2: H18-N1-C2-C3 159°; N1-C2-C3-N4 -171°; N4-C5-N6-O7 167°; C10-C11-C12-C13 43°; C11-C12-C13-O14 50°; C2 on C3 equatorial; N6 on C5 axial; C12 on C11 axial; C15 on C11 equatorial; hydrogen bond N1-H···O17 2.30 Å; hydrogen bond O14-H···O17 1.99 Å, 2.30
- 3: H18-N1-C2-C3 170°; N1-C2-C3-N4 -59°; N4-C5-N6-O7 -24°; C10-C11-C12-C13 -56°; C11-C12-C13-O14 -68°; C2 on C3 equatorial; N6 on C5 axial; C12 on C11 axial; C15 on C11 equatorial; hydrogen bond N4-H···N1 2.27 Å; hydrogen bond O14-H···N4 1.86 Å, 2.95
- 4: H18-N1-C2-C3 -170°; N1-C2-C3-N4 74°; N4-C5-N6-O7 -19°; C10-C11-C12-C13 50°; C11-C12-C13-O14 50°; C2 on C3 equatorial; N6 on C5 axial; C12 on C11 axial; C15 on C11 equatorial; hydrogen bond N16-H···N1 2.28 Å, 4.65
- 5: H18-N1-C2-C3 -52°; N1-C2-C3-N4 75°; N4-C5-N6-O7 165°; C10-C11-C12-C13 54°; C11-C12-C13-O14 172°; C2 on C3 equatorial; N6 on C5 axial; C12 on C11 axial; C15 on C11 equatorial; hydrogen bond N16-H···N1 2.20 Å, 5.17

### NC[C@@H]1N[C@@H]([N+](=O)[O-])CC[C@]1(CCO)C(N)=O

- 1: H18-N1-C2-C3 169°; N1-C2-C3-N4 -72°; N4-C5-N6-O7 19°; C10-C11-C12-C13 -24°; C11-C12-C13-O14 -68°; C2 on C3 equatorial; N6 on C5 axial; C12 on C11 equatorial; C15 on C11 axial; hydrogen bond N4-H···O17 2.21 Å; hydrogen bond N16-H···O14 1.87 Å, 0.00
- 2: H18-N1-C2-C3 44°; N1-C2-C3-N4 -57°; N4-C5-N6-O7 40°; C10-C11-C12-C13 -52°; C11-C12-C13-O14 -50°; C2 on C3 axial; N6 on C5 equatorial; C12 on C11 axial; C15 on C11 equatorial, 1.76
- 3: H18-N1-C2-C3 -166°; N1-C2-C3-N4 35°; N4-C5-N6-O7 28°; C10-C11-C12-C13 169°; C11-C12-C13-O14 70°; hydrogen bond N1-H···O17 2.13 Å; hydrogen bond N4-H···N1 2.03 Å; hydrogen bond N16-H···O14 1.99 Å, 3.30
- 4: H18-N1-C2-C3 -97°; N1-C2-C3-N4 -155°; N4-C5-N6-O7 -140°; C10-C11-C12-C13 149°; C11-C12-C13-O14 67°; C2 on C3 axial; N6 on C5 equatorial; C12 on C11 axial; C15 on C11 equatorial; hydrogen bond N1-H···O17 2.23 Å; hydrogen bond N16-H···O14 1.85 Å, 4.02
- 5: H18-N1-C2-C3 -77°; N1-C2-C3-N4 -56°; N4-C5-N6-O7 137°; C10-C11-C12-C13 -59°; C11-C12-C13-O14 -176°; C2 on C3 axial; N6 on C5 equatorial; C12 on C11 axial; C15 on C11 equatorial, 4.40

### NC[C@@H]1N[C@H]([N+](=O)[O-])CC[C@@]1(CCO)C(N)=O

- 1: H18-N1-C2-C3 -75°; N1-C2-C3-N4 -64°; N4-C5-N6-O7 -133°; C10-C11-C12-C13 33°; C11-C12-C13-O14 68°; C2 on C3 equatorial; N6 on C5 equatorial; C12 on C11 axial; C15 on C11 equatorial; hydrogen bond N16-H···O14 1.88 Å, 0.00
- 2: H18-N1-C2-C3 -76°; N1-C2-C3-N4 -62°; N4-C5-N6-O7 -133°; C10-C11-C12-C13 45°; C11-C12-C13-O14 162°; C2 on C3 equatorial; N6 on C5 equatorial; C12 on C11 axial; C15 on C11 equatorial, 3.02
- 3: H18-N1-C2-C3 -74°; N1-C2-C3-N4 43°; N4-C5-N6-O7 -36°; C10-C11-C12-C13 -54°; C11-C12-C13-O14 -65°; C2 on C3 equatorial; N6 on C5 equatorial; C12 on C11 axial; C15 on C11 equatorial; hydrogen bond N4-H···O14 2.02 Å; hydrogen bond O14-H···N1 1.90 Å, 3.63
- 4: H18-N1-C2-C3 -56°; N1-C2-C3-N4 54°; N4-C5-N6-O7 38°; C10-C11-C12-C13 49°; C11-C12-C13-O14 49°; C2 on C3 equatorial; N6 on C5 equatorial; C12 on C11 axial; C15 on C11 equatorial; hydrogen bond O14-H···O17 2.26 Å, 5.14
- 5: H18-N1-C2-C3 -83°; N1-C2-C3-N4 -169°; N4-C5-N6-O7 -64°; C10-C11-C12-C13 53°; C11-C12-C13-O14 -81°; C2 on C3 equatorial; N6 on C5 equatorial; C12 on C11 axial; C15 on C11 equatorial; hydrogen bond N1-H···O17 2.27 Å, 6.84

### NC[C@@H]1N[C@@H]2[C@H](OC[C@H]2S(N)(=O)=O)S1

- 1: H15-N1-C2-C3 51°; N1-C2-C3-N4 -66°; C8-C9-S10-N11 -176°; C9-S10-N11-H26 -103°, 0.00
- 2: H15-N1-C2-C3 57°; N1-C2-C3-N4 175°; C8-C9-S10-N11 175°; C9-S10-N11-H26 75°, 0.31
- 3: H15-N1-C2-C3 69°; N1-C2-C3-N4 56°; C8-C9-S10-N11 56°; C9-S10-N11-H26 -125°, 0.32
- 4: H15-N1-C2-C3 -62°; N1-C2-C3-N4 175°; C8-C9-S10-N11 -176°; C9-S10-N11-H26 -98°, 0.34
- 5: H15-N1-C2-C3 58°; N1-C2-C3-N4 175°; C8-C9-S10-N11 67°; C9-S10-N11-H26 111°, 1.27

### NC[C@@H]1N[C@@H]2[C@H](S(N)(=O)=O)CO[C@H]2S1

- 1: H15-N1-C2-C3 -169°; N1-C2-C3-N4 54°; C5-C6-S7-N8 -169°; C6-S7-N8-H23 -114°; hydrogen bond N4-H···N1 2.29 Å, 0.00
- 2: H15-N1-C2-C3 167°; N1-C2-C3-N4 -180°; C5-C6-S7-N8 70°; C6-S7-N8-H23 76°, 0.13
- 3: H15-N1-C2-C3 72°; N1-C2-C3-N4 55°; C5-C6-S7-N8 -56°; C6-S7-N8-H23 -118°; hydrogen bond N4-H···N1 2.28 Å, 0.87
- 4: H15-N1-C2-C3 166°; N1-C2-C3-N4 -180°; C5-C6-S7-N8 76°; C6-S7-N8-H23 142°, 0.88
- 5: H15-N1-C2-C3 50°; N1-C2-C3-N4 59°; C5-C6-S7-N8 -164°; C6-S7-N8-H23 117°, 1.39

### NC[C@@H]1N[C@H]2C[C@@H](C(N)=O)CC[C@@]2(Sc2nc(O)n[nH]2)O1

- 1: H22-N1-C2-C3 56°; N1-C2-C3-N4 161°; C6-C7-C8-N9 -141°; C7-C8-N9-H32 3°; C12-C13-S14-C15 -179°; N4 on C5 axial; C8 on C7 axial; S14 on C13 axial; O21 on C13 equatorial; hydrogen bond N4-H···O10 1.93 Å; hydrogen bond N20-H···N1 1.96 Å, 0.00
- 2: H22-N1-C2-C3 -60°; N1-C2-C3-N4 52°; C6-C7-C8-N9 -150°; C7-C8-N9-H32 -176°; C12-C13-S14-C15 61°; N4 on C5 axial; C8 on C7 axial; S14 on C13 axial; O21 on C13 equatorial; hydrogen bond N4-H···O10 1.92 Å; hydrogen bond N20-H···O21 2.11 Å, 2.47
- 3: H22-N1-C2-C3 61°; N1-C2-C3-N4 171°; C6-C7-C8-N9 -128°; C7-C8-N9-H32 -176°; C12-C13-S14-C15 72°; hydrogen bond N20-H···N1 1.97 Å, 2.79
- 4: H22-N1-C2-C3 -74°; N1-C2-C3-N4 61°; C6-C7-C8-N9 -143°; C7-C8-N9-H32 -1°; C12-C13-S14-C15 81°; hydrogen bond N20-H···N1 1.97 Å, 3.57
- 5: H22-N1-C2-C3 170°; N1-C2-C3-N4 164°; C6-C7-C8-N9 121°; C7-C8-N9-H32 1°; C12-C13-S14-C15 61°; N4 on C5 equatorial; C8 on C7 equatorial; S14 on C13 equatorial; O21 on C13 axial; hydrogen bond N20-H···N1 1.93 Å, 4.60